## Computed electron affinities of radicals (gas phase, 298.15 K, ±2 kJ/mol)

radical: anion | electron affinity (kJ/mol)
- [CH2]C(=O)Oc1cccc(C(=O)OC)c1: [CH2-]C(=O)Oc1cccc(C(=O)OC)c1 | 226.1
- [CH2]S(=O)(=O)c1cccc(C(=O)OC)c1: [CH2-]S(=O)(=O)c1cccc(C(=O)OC)c1 | 244.5
- COc1cccc(C([O])=O)c1: COc1cccc(C(=O)[O-])c1 | 350.3